Bond strengths (calculated, isolated molecules, 298.15 K, some bonds left out, ±0.02 eV):

CC#CC=C=CC(=O)O:

bond: radicals formed | bond dissociation enthalpy (eV)
- C-C: [CH3] + [C]#CC=C=CC(=O)O | 5.410
- C-C: [C]#CC + [CH]=C=CC(=O)O | 4.898
- C-C: [CH]=C=CC#CC + O=[C]O | 3.302
- C-O: CC#CC=C=C[C]=O + [OH] | 4.694
- C-H: [CH2]C#CC=C=CC(=O)O + [H] | 3.837
- C-H: CC#C[C]=C=CC(=O)O + [H] | 3.470
- C-H: CC#CC=C=[C]C(=O)O + [H] | 3.771

CC#CC=C=CC(C)=O:

- C-C: [CH3] + [C]#CC=C=CC(C)=O | 5.389
- C-C: [C]#CC + [CH]=C=CC(C)=O | 4.893
- C-C: [CH]=C=CC#CC + C[C]=O | 3.043
- C-C: CC#CC=C=C[C]=O + [CH3] | 3.760
- C-H: [CH2]C#CC=C=CC(C)=O + [H] | 3.831
- C-H: CC#C[C]=C=CC(C)=O + [H] | 3.467
- C-H: CC#CC=C=[C]C(C)=O + [H] | 3.755
- C-H: [CH2]C(=O)C=C=CC#CC + [H] | 4.187